Reaction enthalpies from bond strengths, computed (isolated molecules, 298.15 K, bond dissociation enthalpies in kJ/mol, from a machine-learned potential, ±2 kJ/mol)

CC(C)(C)C(F)(F)F + methane (C) -> fluoromethane (CF) + CC(C)(C)C(F)F; broken F-C in CC(C)(C)C(F)(F)F 535.4, C-H in methane (C) 438.0; formed F-C in fluoromethane (CF) 461.5, C-H in CC(C)(C)C(F)F 424.7; ΔH 973.4 - 886.2 = 87.2 kJ/mol